## Reaction energies, computed (gas phase, 298.15 K, ±0.6 kcal/mol)

reaction: type, ΔH (kcal/mol)
- O=C(O)CC=NCF + hydrogen ([H][H]) = O=C(O)CCNCF: hydrogenation of the C=N bond, -24.6
- O=C(O)CC=NCS + methylamine (CN) = CNC(=O)CC=NCS + water (O): condensation of the acid with methylamine, -6.8